**Computed electron affinities of radicals (isolated molecules, 298.15 K, ±0.02 eV)**

radical,anion,electron affinity (eV)
[CH2]C(=O)Oc1ccc(N)nc1,[CH2-]C(=O)Oc1ccc(N)nc1,2.204
CC(=O)Oc1ccc([NH])nc1,CC(=O)Oc1ccc([NH-])nc1,2.083
NCC1=Cc2cccc([N+](=O)[O-])c2[N]1,NCc1cc2cccc([N+](=O)[O-])c2[n-]1,3.184
CC(C)COB([O])O,CC(C)COB([O-])O,3.307